# Conformers, computed (gas phase, atoms numbered as in the SMILES, hydrogens last, machine-learned potential, ±0.004 eV)

## CC(=O)C/C=C/C(O)O

| conformer | shape | relative energy (eV) |
| --- | --- | --- |
| 1 | C1-C2-C4-C5 172°; C2-C4-C5-C6 -123°; C5-C6-C7-O8 -17°; C6-C7-O8-H18 -52°; C6-C7-O9-H19 -179° | 0.000 |
| 2 | C1-C2-C4-C5 -88°; C2-C4-C5-C6 112°; C5-C6-C7-O8 16°; C6-C7-O8-H18 56°; C6-C7-O9-H19 177° | 0.016 |
| 3 | C1-C2-C4-C5 -174°; C2-C4-C5-C6 -117°; C5-C6-C7-O8 8°; C6-C7-O8-H18 -175°; C6-C7-O9-H19 52° | 0.016 |
| 4 | C1-C2-C4-C5 -174°; C2-C4-C5-C6 124°; C5-C6-C7-O8 -129°; C6-C7-O8-H18 57°; C6-C7-O9-H19 178° | 0.027 |

## CC(=O)C/C=C/[C@@H](O)c1ccc(C)cc1

| conformer | shape | relative energy (eV) |
| --- | --- | --- |
| 1 | C1-C2-C4-C5 81°; C2-C4-C5-C6 -111°; C5-C6-C7-O8 122°; C6-C7-O8-H24 -53°; C6-C7-C9-C10 71° | 0.000 |
| 2 | C1-C2-C4-C5 180°; C2-C4-C5-C6 123°; C5-C6-C7-O8 114°; C6-C7-O8-H24 -51°; C6-C7-C9-C10 -98° | 0.007 |
| 3 | C1-C2-C4-C5 168°; C2-C4-C5-C6 -124°; C5-C6-C7-O8 120°; C6-C7-O8-H24 -53°; C6-C7-C9-C10 71° | 0.009 |
| 4 | C1-C2-C4-C5 -180°; C2-C4-C5-C6 115°; C5-C6-C7-O8 -12°; C6-C7-O8-H24 161°; C6-C7-C9-C10 129° | 0.013 |
| 5 | C1-C2-C4-C5 83°; C2-C4-C5-C6 -111°; C5-C6-C7-O8 125°; C6-C7-O8-H24 170°; C6-C7-C9-C10 101° | 0.015 |

## CC(=O)C/C=C/[C@@H](O)c1ccccc1

| conformer | shape | relative energy (eV) |
| --- | --- | --- |
| 1 | C1-C2-C4-C5 170°; C2-C4-C5-C6 -121°; C5-C6-C7-O8 122°; C6-C7-O8-H23 -54°; C6-C7-C9-C10 63° | 0.000 |
| 2 | C1-C2-C4-C5 -173°; C2-C4-C5-C6 124°; C5-C6-C7-O8 116°; C6-C7-O8-H23 -52°; C6-C7-C9-C10 74° | 0.000 |
| 3 | C1-C2-C4-C5 -75°; C2-C4-C5-C6 112°; C5-C6-C7-O8 -3°; C6-C7-O8-H23 172°; C6-C7-C9-C10 111° | 0.008 |
| 4 | C1-C2-C4-C5 82°; C2-C4-C5-C6 -109°; C5-C6-C7-O8 127°; C6-C7-O8-H23 171°; C6-C7-C9-C10 101° | 0.016 |
| 5 | C1-C2-C4-C5 -83°; C2-C4-C5-C6 116°; C5-C6-C7-O8 125°; C6-C7-O8-H23 171°; C6-C7-C9-C10 98° | 0.025 |

## CC(=O)C/C=C\[C@@H](O)c1ccccc1

| conformer | shape | relative energy (eV) |
| --- | --- | --- |
| 1 | C1-C2-C4-C5 -155°; C2-C4-C5-C6 -73°; C5-C6-C7-O8 102°; C6-C7-O8-H23 -59°; C6-C7-C9-C10 63°; hydrogen bond O8-H···O3 2.00 Å | 0.000 |
| 2 | C1-C2-C4-C5 112°; C2-C4-C5-C6 87°; C5-C6-C7-O8 -11°; C6-C7-O8-H23 -52°; C6-C7-C9-C10 88°; hydrogen bond O8-H···O3 1.88 Å | 0.056 |
| 3 | C1-C2-C4-C5 122°; C2-C4-C5-C6 88°; C5-C6-C7-O8 -17°; C6-C7-O8-H23 -48°; C6-C7-C9-C10 -104°; hydrogen bond O8-H···O3 1.88 Å | 0.058 |
| 4 | C1-C2-C4-C5 68°; C2-C4-C5-C6 85°; C5-C6-C7-O8 122°; C6-C7-O8-H23 170°; C6-C7-C9-C10 100° | 0.076 |